Electron affinities of radicals (computed, gas phase, 298.15 K, machine-learned potential, ±0.5 kcal/mol):

radical: anion | electron affinity (kcal/mol)
CC1CSC(B([O])O)S1: CC1CSC(B([O-])O)S1 | 75.4